## Tautomers, computed (gas phase, 298.15 K, from a machine-learned potential, ±1.9 kJ/mol)

tautomer A                 tautomer B                 ΔH (A to B) (kJ/mol)  ΔG (A to B) (kJ/mol)
CP(C)CC(=NO)C(F)F          CP(C)CC(N=O)C(F)F          76.1                  73.1
CP(C)CC=NO                 CP(C)CCN=O                 68.8                  65.6
CS(=O)(=O)CC(=NO)C(F)(F)F  CS(=O)(=O)CC(N=O)C(F)(F)F  59.3                  57.5